Enthalpies of isomers of C8H11NO3 (computed, isolated molecules, 298.15 K, ±0.02 eV)

{"isomer": "CC(=O)CC1=CCC[C@H]1[N+](=O)[O-]", "relative_enthalpy_ev": 2.440}
{"isomer": "CC#CCC(=O)NCCC(=O)O", "relative_enthalpy_ev": 0.000}